Calculated isomers (isolated molecules, 298.15 K)

C8H16N2 (±0.009 eV):

isomer	ΔH relative to the lowest isomer listed (eV)
C1C[C@H]2CCN[C@H]2CCN1	0.000
C1C[C@H]2CCN[C@@H]2CCN1	0.026

C8H8O2 (±0.02 eV):

isomer	ΔH relative to the lowest isomer listed (eV)
O=COCc1ccccc1	0.000
C#CCC(=O)/C=C(\O)C=C	2.358
C#CC/C=C/C(=O)CC=O	2.736
C#CCC(=O)/C=C/CC=O	2.761
C#CC[C@H](C#CC)C(=O)O	2.846
C#CCOCc1ccco1	3.112
C#CCC(=O)OCC#CC	3.348
C#CCOC(=O)CC#CC	3.361

C7H10N2O (±0.02 eV):

isomer	ΔH relative to the lowest isomer listed (eV)
Nc1cccc(NCO)c1	0.000
CN(C)c1ccnc(O)c1	0.082
NCNc1cccc(O)c1	0.099
CN(C)c1cc[nH]c(=O)c1	0.102
C#C[C@H]1CC(=O)N(CN)C1	1.365

C15H22N2S (±0.03 eV):

isomer	ΔH relative to the lowest isomer listed (eV)
c1cc(CS[C@H]2CCC[C@H]3CCCC[C@@H]32)ncn1	0.000
Cc1cccc(CS[C@H]2NC[C@@H]3CCNC[C@@H]32)c1	0.680
CN(C)c1cnc2c(c1)SC[C@H]1CCCCC[C@@H]21	0.709
CC(C)(C)[C@]12C[C@H]1SC[C@H]2CCc1cccnn1	2.106

C8H13F3O2 (±0.01 eV):

isomer	ΔH relative to the lowest isomer listed (eV)
CC(C)(C)C/C(O)=C/OC(F)(F)F	0.000
CC(C)(C)C/C(O)=C\OC(F)(F)F	0.136

C5H8F2N2O (±0.02 eV):

isomer	ΔH relative to the lowest isomer listed (eV)
CC(=O)NC(=N)CC(F)F	0.000
CC(=O)N[C@H]1C[N@]1C(F)F	1.109